Distorted molecules: calculated positions (bohr), relaxed positions (bohr), forces (hartree/bohr, ±0.00018) and work on the way back, half of force times distance (hartree); atoms in the order of the SMILES, hydrogens last

NC(=O)C(=O)C(=O)[SiH3]:

{"atoms": ["N", "C", "O", "C", "O", "C", "O", "Si", "H", "H", "H", "H", "H"],
 "positions": [[-0.582, 1.958, 4.362], [0.026, 1.381, 1.975], [1.947, 1.994, 0.859], [-1.964, -0.178, 0.591], [-3.884, -0.864, 1.604], [-1.331, -0.822, -2.18], [-3.078, -0.828, -3.67], [2.051, -1.585, -3.265], [-2.24, 1.355, 5.062], [0.592, 3.019, 5.407], [3.219, 0.72, -4.274], [1.723, -3.469, -5.291], [3.962, -3.01, -0.549]],
 "relaxed_positions": [[-0.582, 1.958, 4.362], [0.026, 1.381, 1.975], [1.947, 1.994, 0.859], [-1.964, -0.178, 0.591], [-3.884, -0.864, 1.604], [-1.331, -0.822, -2.18], [-3.078, -0.828, -3.67], [2.051, -1.585, -3.265], [-2.24, 1.355, 5.062], [0.592, 3.019, 5.407], [3.219, 0.72, -4.274], [1.723, -3.469, -5.291], [3.521, -2.682, -1.176]],
 "forces": [[0.0, 0.0, 0.0002], [0.0004, 0.0003, -0.0007], [-0.0005, 0.0006, -0.0002], [0.0008, 0.0002, 0.0012], [-0.0002, -0.0002, -0.0007], [-0.0019, 0.0, 0.0026], [0.003, -0.0007, -0.0003], [0.0296, -0.0229, 0.0427], [0.0001, 0.0, 0.0], [-0.0002, -0.0004, -0.0002], [0.0013, -0.0007, 0.0018], [0.0012, -0.0006, 0.0018], [-0.0337, 0.0243, -0.0481]],
 "work": [[0.0], [0.0], [0.0], [0.0], [0.0], [0.0], [0.0], [0.0], [0.0], [0.0], [0.0], [0.0], [0.0265]]}

Sum of the work: 0.0265 hartree. Energy above the relaxed shape: 0.0365 hartree

CS[C@H]1C[C@@H]1/C=C\C1CC1:

{"atoms": ["C", "S", "C", "C", "C", "C", "C", "C", "C", "C", "H", "H", "H", "H", "H", "H", "H", "H", "H", "H", "H", "H", "H", "H"],
 "positions": [[-1.979, -5.636, 1.913], [0.95, -6.437, 0.263], [2.746, -3.733, 0.875], [4.435, -2.803, -1.192], [2.096, -1.371, -0.614], [2.321, 1.102, 0.614], [0.676, 3.07, 0.496], [-1.615, 3.124, -1.09], [-3.833, 4.697, 0.027], [-2.335, 5.687, -2.197], [-3.287, -7.082, 1.67], [-1.579, -5.366, 3.94], [-2.688, -3.831, 1.193], [3.395, -3.414, 2.766], [4.344, -4.009, -2.963], [6.173, -2.05, -0.631], [0.566, -1.631, -1.965], [3.894, 1.289, 1.959], [1.137, 4.723, 1.622], [-2.117, 1.533, -2.156], [-3.538, 5.505, 1.742], [-5.591, 3.883, -0.435], [-1.065, 7.19, -1.876], [-3.155, 5.658, -4.036]],
 "relaxed_positions": [[-1.956, -5.617, 1.96], [0.895, -6.515, 0.33], [2.696, -3.749, 0.865], [4.41, -2.869, -1.209], [2.066, -1.369, -0.598], [2.316, 1.086, 0.69], [0.734, 3.049, 0.488], [-1.576, 3.175, -1.057], [-3.797, 4.659, -0.051], [-2.298, 5.676, -2.224], [-3.317, -7.134, 1.689], [-1.609, -5.376, 3.97], [-2.712, -3.875, 1.17], [3.354, -3.48, 2.783], [4.414, -3.942, -2.945], [6.207, -2.069, -0.666], [0.53, -1.575, -1.926], [3.942, 1.28, 1.922], [1.162, 4.741, 1.565], [-2.039, 1.517, -2.153], [-3.56, 5.55, 1.77], [-5.667, 3.937, -0.423], [-1.052, 7.253, -1.871], [-3.148, 5.645, -4.077]],
 "forces": [[0.0349, 0.0361, 0.012], [-0.0106, -0.0109, 0.0038], [-0.0051, 0.0092, -0.0034], [-0.02, -0.0395, -0.0366], [-0.0101, 0.0081, -0.0051], [-0.0069, 0.0169, 0.0178], [0.0157, -0.0257, -0.0083], [-0.0002, 0.0478, 0.0271], [0.0222, -0.0282, -0.0672], [-0.0071, -0.023, 0.0111], [-0.0217, -0.0255, -0.0063], [-0.002, -0.0039, -0.0079], [-0.0011, -0.0049, -0.0013], [0.0013, -0.0013, 0.0083], [0.0082, 0.0201, 0.0244], [0.0237, 0.0097, 0.003], [0.0033, 0.0016, 0.004], [-0.0045, -0.0006, -0.008], [-0.0043, 0.0004, -0.0026], [-0.0043, -0.0193, -0.0105], [0.0045, 0.0203, 0.0471], [-0.0203, -0.0013, 0.0025], [0.0114, 0.0129, 0.0038], [-0.0072, 0.001, -0.0076]],
 "work": [[0.001], [0.0008], [0.0001], [0.0019], [0.0001], [0.0006], [0.0008], [0.0017], [0.0036], [-0.0002], [0.0009], [-0.0001], [0.0001], [0.0001], [0.0012], [0.0003], [0.0001], [0.0], [0.0], [0.0], [0.0011], [0.0008], [0.0005], [0.0001]]}

Sum of the work: 0.0154 hartree. Energy above the relaxed shape: 0.0151 hartree

S[C@H]1C[C@H]1/C=C\Oc1ccccc1:

{"atoms": ["S", "C", "C", "C", "C", "C", "O", "C", "C", "C", "C", "C", "C", "H", "H", "H", "H", "H", "H", "H", "H", "H", "H", "H", "H"],
 "positions": [[0.587, 4.025, -8.388], [1.269, 5.0, -5.245], [-0.902, 5.973, -3.701], [0.348, 3.523, -2.967], [-1.01, 1.117, -3.261], [-0.719, -0.857, -1.727], [1.019, -0.822, 0.197], [0.47, -2.199, 2.323], [-1.984, -2.781, 3.058], [-2.367, -4.148, 5.273], [-0.335, -4.904, 6.75], [1.791, -4.167, 5.774], [2.523, -2.938, 3.791], [2.098, 1.998, -8.439], [3.057, 5.959, -5.015], [-2.758, 5.837, -4.544], [-0.587, 7.614, -2.532], [1.607, 3.601, -1.363], [-2.301, 0.905, -4.829], [-1.737, -2.615, -1.962], [-3.575, -2.148, 1.945], [-4.275, -4.6, 5.846], [-0.649, -5.959, 8.47], [3.706, -4.858, 7.139], [4.405, -2.446, 3.173]],
 "relaxed_positions": [[0.587, 4.025, -8.388], [1.269, 5.0, -5.245], [-0.902, 5.973, -3.701], [0.348, 3.523, -2.967], [-1.01, 1.117, -3.261], [-0.719, -0.857, -1.727], [1.019, -0.822, 0.197], [0.47, -2.199, 2.323], [-1.984, -2.781, 3.058], [-2.367, -4.148, 5.273], [-0.335, -4.904, 6.75], [2.11, -4.283, 6.001], [2.523, -2.938, 3.791], [2.098, 1.998, -8.439], [3.057, 5.959, -5.015], [-2.758, 5.837, -4.544], [-0.587, 7.614, -2.532], [1.607, 3.601, -1.363], [-2.301, 0.905, -4.829], [-1.737, -2.615, -1.962], [-3.575, -2.148, 1.945], [-4.275, -4.6, 5.846], [-0.649, -5.959, 8.47], [3.706, -4.858, 7.139], [4.405, -2.446, 3.173]],
 "forces": [[-0.0002, 0.0001, 0.0001], [0.0, 0.0004, -0.0001], [-0.0001, 0.0002, -0.0004], [0.0, -0.0003, 0.0002], [-0.0001, 0.0002, -0.0003], [-0.0004, 0.0001, -0.0003], [-0.0023, -0.0007, -0.0008], [0.0015, 0.0105, -0.0165], [-0.0023, -0.0003, -0.0006], [-0.0205, -0.0023, 0.0018], [-0.0963, -0.0099, 0.0052], [0.1794, -0.0656, 0.13], [-0.0132, 0.0499, -0.0843], [0.0003, -0.0002, 0.0], [-0.0002, -0.0002, -0.0001], [0.0002, 0.0, 0.0002], [-0.0001, 0.0, 0.0], [0.0, 0.0, 0.0], [0.0, 0.0001, 0.0], [0.0003, 0.0004, -0.0001], [0.0007, -0.0001, 0.0004], [-0.0018, 0.0009, -0.0015], [0.0077, 0.0018, -0.002], [-0.0528, 0.0191, -0.0376], [0.0003, -0.0041, 0.0068]],
 "work": [[0.0], [0.0], [0.0], [0.0], [0.0], [0.0], [0.0], [0.0], [0.0], [0.0], [0.0], [0.0472], [0.0], [0.0], [0.0], [0.0], [0.0], [0.0], [0.0], [0.0], [0.0], [0.0], [0.0], [0.0], [0.0]]}

Sum of the work: 0.0472 hartree. Energy above the relaxed shape: 0.0520 hartree

C#CCC[C@H](C=O)CN:

{"atoms": ["C", "C", "C", "C", "C", "C", "O", "C", "N", "H", "H", "H", "H", "H", "H", "H", "H", "H", "H", "H"],
 "positions": [[0.639, 4.393, 4.506], [1.44, 3.546, 2.607], [2.513, 2.453, 0.251], [2.16, -0.481, 0.153], [-0.615, -1.242, 0.474], [-0.746, -4.095, 0.545], [-1.883, -5.434, -0.941], [-2.339, -0.197, -1.347], [-1.525, -0.641, -3.946], [-0.088, 5.203, 6.14], [4.527, 2.834, 0.084], [1.612, 3.229, -1.352], [2.833, -1.133, -1.556], [3.275, -1.322, 1.694], [-1.234, -0.677, 2.488], [0.572, -5.092, 1.997], [-4.255, -0.939, -1.078], [-2.502, 1.897, -1.169], [-1.794, -2.475, -4.398], [-2.607, 0.364, -5.16]],
 "relaxed_positions": [[0.625, 4.429, 4.491], [1.485, 3.543, 2.576], [2.49, 2.397, 0.273], [2.154, -0.475, 0.213], [-0.602, -1.301, 0.537], [-0.679, -4.144, 0.537], [-1.929, -5.417, -0.891], [-2.402, -0.182, -1.408], [-1.494, -0.653, -3.971], [-0.11, 5.237, 6.173], [4.495, 2.848, 0.116], [1.566, 3.229, -1.369], [2.858, -1.158, -1.596], [3.294, -1.325, 1.709], [-1.215, -0.71, 2.428], [0.542, -5.064, 1.962], [-4.291, -0.946, -1.054], [-2.507, 1.856, -1.117], [-1.742, -2.503, -4.385], [-2.539, 0.336, -5.228]],
 "forces": [[-0.0144, 0.0141, 0.0307], [0.0314, -0.0249, -0.0611], [0.0001, -0.024, 0.026], [-0.0122, 0.0261, 0.0462], [0.0169, -0.0207, 0.063], [0.0236, -0.0275, 0.0002], [0.0009, 0.013, 0.0104], [-0.0416, 0.0376, -0.04], [0.0058, -0.0006, -0.0073], [-0.0068, 0.0068, 0.0159], [-0.0003, 0.0037, 0.0033], [-0.0105, 0.0116, -0.0175], [0.0151, -0.0137, -0.0378], [-0.0031, 0.0015, -0.0048], [0.009, -0.0039, -0.0272], [-0.0188, 0.0171, -0.0138], [0.0013, 0.0001, 0.0064], [0.0024, -0.0142, 0.0045], [0.0004, -0.0026, 0.0009], [0.0009, 0.0004, 0.0019]],
 "work": [[0.0001], [0.0017], [0.001], [0.0015], [0.0027], [0.0015], [0.0003], [0.0028], [0.0002], [0.0005], [0.0001], [0.0004], [0.0011], [-0.0001], [0.001], [0.0008], [0.0001], [0.0004], [0.0001], [0.0]]}

Sum of the work: 0.0160 hartree. Energy above the relaxed shape: 0.0157 hartree

C=C(O)COc1ccccc1:

{"atoms": ["C", "C", "O", "C", "O", "C", "C", "C", "C", "C", "C", "H", "H", "H", "H", "H", "H", "H", "H", "H", "H"],
 "positions": [[4.448, 4.275, -0.548], [2.584, 3.601, 0.999], [3.039, 2.82, 3.403], [-0.171, 3.788, 0.321], [-1.623, 1.863, 1.505], [-1.584, -0.508, 0.454], [-3.302, -2.222, 1.482], [-3.407, -4.668, 0.558], [-1.81, -5.428, -1.394], [-0.109, -3.708, -2.4], [-0.11, -1.368, -1.41], [6.392, 4.238, 0.065], [4.014, 4.903, -2.438], [1.488, 2.122, 4.054], [-0.428, 3.769, -1.722], [-0.944, 5.54, 1.076], [-4.536, -1.596, 2.984], [-4.744, -5.986, 1.361], [-1.895, -7.336, -2.111], [1.152, -4.275, -3.905], [1.408, 0.05, -2.257]],
 "relaxed_positions": [[4.448, 4.275, -0.548], [2.584, 3.601, 0.999], [3.039, 2.82, 3.403], [-0.171, 3.788, 0.321], [-1.623, 1.863, 1.505], [-1.584, -0.508, 0.454], [-3.302, -2.222, 1.482], [-3.407, -4.668, 0.558], [-1.81, -5.428, -1.394], [-0.109, -3.708, -2.4], [0.027, -1.239, -1.488], [6.392, 4.238, 0.065], [4.014, 4.903, -2.438], [1.488, 2.122, 4.054], [-0.428, 3.769, -1.722], [-0.944, 5.54, 1.076], [-4.536, -1.596, 2.984], [-4.744, -5.986, 1.361], [-1.895, -7.336, -2.111], [1.152, -4.275, -3.905], [1.408, 0.05, -2.257]],
 "forces": [[0.0001, 0.0002, 0.0], [0.0, 0.0002, -0.0001], [0.0, 0.0001, -0.0002], [0.0007, 0.0005, -0.0008], [0.0033, -0.0015, -0.0037], [-0.0371, -0.0045, 0.0351], [-0.0052, 0.0014, 0.0058], [0.0, -0.0002, 0.0001], [-0.0017, -0.008, -0.0018], [-0.0141, -0.0434, -0.0044], [0.0893, 0.0843, -0.0517], [0.0, -0.0001, 0.0001], [0.0, -0.0001, 0.0001], [-0.0001, -0.0001, 0.0001], [0.0003, 0.0001, 0.0001], [-0.0002, 0.0, 0.0002], [-0.0007, -0.0009, 0.0005], [0.0, -0.0001, -0.0001], [-0.0008, -0.001, 0.0004], [0.0001, 0.0038, 0.0015], [-0.0341, -0.0308, 0.019]],
 "work": [[0.0], [0.0], [0.0], [0.0], [0.0], [0.0], [0.0], [0.0], [0.0], [0.0], [0.0136], [0.0], [0.0], [0.0], [0.0], [0.0], [0.0], [0.0], [0.0], [0.0], [0.0]]}

Sum of the work: 0.0136 hartree. Energy above the relaxed shape: 0.0142 hartree

CC#C/C=C\C(=O)CO:

{"atoms": ["C", "C", "C", "C", "C", "C", "O", "C", "O", "H", "H", "H", "H", "H", "H", "H", "H"],
 "positions": [[0.883, 5.71, -1.567], [1.596, 3.353, -0.25], [2.026, 1.348, 0.831], [2.789, -0.911, 2.08], [1.428, -3.12, 2.111], [-0.943, -3.712, 0.829], [-1.928, -5.747, 1.187], [-2.246, -1.785, -0.806], [-4.546, -2.883, -1.934], [0.805, 7.184, -0.195], [-0.814, 5.448, -2.56], [2.407, 6.219, -2.897], [4.496, -0.792, 3.151], [2.191, -4.666, 3.243], [-2.821, -0.106, 0.309], [-0.962, -1.19, -2.407], [-4.534, -4.543, -1.174]],
 "relaxed_positions": [[0.951, 5.7, -1.54], [1.599, 3.356, -0.247], [2.072, 1.384, 0.803], [2.736, -0.871, 2.094], [1.451, -3.07, 2.126], [-0.938, -3.685, 0.837], [-1.866, -5.777, 1.118], [-2.287, -1.803, -0.841], [-4.47, -2.876, -1.869], [0.737, 7.233, -0.185], [-0.813, 5.491, -2.575], [2.429, 6.222, -2.87], [4.474, -0.786, 3.173], [2.206, -4.627, 3.216], [-2.742, -0.124, 0.277], [-0.992, -1.194, -2.332], [-4.549, -4.57, -1.188]],
 "forces": [[0.0426, -0.0176, 0.0063], [0.0006, -0.0187, 0.0085], [0.0022, 0.023, -0.0137], [-0.0312, -0.0123, -0.008], [0.0288, 0.0138, 0.009], [-0.0008, 0.0146, 0.0046], [-0.0062, -0.0135, -0.0019], [-0.0247, 0.0029, -0.0353], [0.0336, 0.0111, 0.0187], [-0.0073, 0.0127, 0.0075], [-0.0239, 0.0008, -0.0116], [-0.008, -0.0027, 0.0036], [0.008, -0.0017, 0.0051], [-0.0035, 0.0031, -0.0049], [0.0081, -0.0087, -0.0058], [-0.0126, -0.0034, 0.0197], [-0.0057, -0.0038, -0.0017]],
 "work": [[0.0016], [0.0], [0.0007], [0.0005], [0.0007], [0.0002], [0.0001], [0.0011], [0.0019], [0.0006], [0.0001], [0.0], [0.0], [0.0001], [0.0005], [0.0009], [0.0001]]}

Sum of the work: 0.0091 hartree. Energy above the relaxed shape: 0.0094 hartree